**Computed effects of one substituent (gas phase, 298.15 K, ±0.5 kcal/mol)**

Bond dissociation enthalpy

{"substituent": "cyclopropyl", "molecule": "c1ccc(-c2cc3ccc(C4CC4)cc3o2)cc1", "product": "[c]1cc(C2CC2)cc2oc(-c3ccccc3)cc12 + [H]", "bond_dissociation_enthalpy_kcal_per_mol": 113.3}
{"substituent": "vinyl", "molecule": "C=Cc1ccc2cc(-c3ccccc3)oc2c1", "product": "C=Cc1c[c]c2cc(-c3ccccc3)oc2c1 + [H]", "bond_dissociation_enthalpy_kcal_per_mol": 113.3}
{"substituent": "bromo", "molecule": "Brc1ccc2cc(-c3ccccc3)oc2c1", "product": "Brc1c[c]c2cc(-c3ccccc3)oc2c1 + [H]", "bond_dissociation_enthalpy_kcal_per_mol": 113.6}
{"substituent": "chloro", "molecule": "Clc1ccc2cc(-c3ccccc3)oc2c1", "product": "Clc1c[c]c2cc(-c3ccccc3)oc2c1 + [H]", "bond_dissociation_enthalpy_kcal_per_mol": 113.7}
{"substituent": "cyano", "molecule": "N#Cc1ccc2cc(-c3ccccc3)oc2c1", "product": "N#Cc1c[c]c2cc(-c3ccccc3)oc2c1 + [H]", "bond_dissociation_enthalpy_kcal_per_mol": 114.1}

{"substituent": "carboxy", "molecule": "NCS(=O)(=O)NCC(=O)O", "product": "NC[S](=O)=O + [NH]CC(=O)O", "bond_dissociation_enthalpy_kcal_per_mol": 71.8}
{"substituent": "mercapto", "molecule": "NCS(=O)(=O)NCS", "product": "NC[S](=O)=O + [NH]CS", "bond_dissociation_enthalpy_kcal_per_mol": 71.9}
{"substituent": "formyl", "molecule": "NCS(=O)(=O)NCC=O", "product": "NC[S](=O)=O + [NH]CC=O", "bond_dissociation_enthalpy_kcal_per_mol": 72.1}
{"substituent": "vinyl", "molecule": "C=CCNS(=O)(=O)CN", "product": "C=CC[NH] + NC[S](=O)=O", "bond_dissociation_enthalpy_kcal_per_mol": 72.8}
{"substituent": "hydroxy", "molecule": "NCS(=O)(=O)NCO", "product": "NC[S](=O)=O + [NH]CO", "bond_dissociation_enthalpy_kcal_per_mol": 75.0}

Deprotonation enthalpy

{"substituent": "carbamoyl", "molecule": "CC(=O)NC(=O)NC(N)=O", "product": "CC(=O)[N-]C(=O)NC(N)=O", "deprotonation_enthalpy_kcal_per_mol": 335.1}
{"substituent": "2-hydroxyethyl", "molecule": "CC(=O)NC(=O)NCCO", "product": "CC(=O)[N-]C(=O)NCCO", "deprotonation_enthalpy_kcal_per_mol": 340.0}
{"substituent": "methoxycarbonyl", "molecule": "COC(=O)NC(=O)NC(C)=O", "product": "COC(=O)NC(=O)[N-]C(C)=O", "deprotonation_enthalpy_kcal_per_mol": 341.3}
{"substituent": "hydroxymethyl", "molecule": "CC(=O)NC(=O)NCO", "product": "CC(=O)[N-]C(=O)NCO", "deprotonation_enthalpy_kcal_per_mol": 341.7}
{"substituent": "H", "molecule": "CC(=O)NC(N)=O", "product": "CC(=O)[N-]C(N)=O", "deprotonation_enthalpy_kcal_per_mol": 347.9}